Bonds broken and formed, calculated (isolated molecules, 298.15 K, bond dissociation enthalpies in kJ/mol, ±2 kJ/mol)

CC(=O)C1CN1OC(F)(F)F + O -> O=C(O)C1CN1OC(F)(F)F + C
Broken: C-C in CC(=O)C1CN1OC(F)(F)F 365, O-H in O 496
Formed: C-O in O=C(O)C1CN1OC(F)(F)F 461, C-H in C 438
ΔH = 861 - 899 = -38 kJ/mol

O=[N+]([O-])c1ccc2cccnc2c1 + N -> N[N+](=O)[O-] + c1ccc2ncccc2c1
Broken: N-C in O=[N+]([O-])c1ccc2cccnc2c1 305, N-H in N 449
Formed: N-N in N[N+](=O)[O-] 215, C-H in c1ccc2ncccc2c1 472
ΔH = 754 - 687 = 67 kJ/mol